Tautomers (calculated, isolated molecules, 298.15 K, machine-learned potential, ±1.7 kJ/mol)

{"tautomer_a": "CSc1ccc(C)nc1", "tautomer_b": "C=C1C=CC(SC)=CN1", "delta_h_a_to_b_kj_per_mol": 89.6, "delta_g_a_to_b_kj_per_mol": 90.3, "b_at_equilibrium": "<1"}
{"tautomer_a": "CSc1ccc(N)nc1", "tautomer_b": "CSc1ccc(=N)[nH]c1", "delta_h_a_to_b_kj_per_mol": 55.8, "delta_g_a_to_b_kj_per_mol": 55.7, "b_at_equilibrium": "<1"}